# Bond lengths and angles, computed (gas phase, atoms numbered as in the SMILES, hydrogens last)

## Cc1ccc(C(CO)CO)cc1

bond: length (Å)
C1-C2: 1.502
C2:C3: 1.395
C3:C4: 1.388
C4:C5: 1.398
C5-C6: 1.513
C6-C7: 1.528
C7-O8: 1.417
C6-C9: 1.531
C9-O10: 1.425
C5:C11: 1.396
C11:C12: 1.393
C12:C2: 1.392

angle: value (degrees)
C1-C2-C3: 121.0
C1-C2-C12: 121.1
C3-C2-C12: 117.9
C2-C3-C4: 120.9
C3-C4-C5: 121.2
C4-C5-C6: 119.0
C4-C5-C11: 118.0
C6-C5-C11: 123.0
C5-C6-C7: 115.6
C5-C6-C9: 110.1
C7-C6-C9: 111.4
C6-C7-O8: 114.9
C6-C9-O10: 112.5
C5-C11-C12: 120.5

## Cc1ccc([C@@H](CO)Cc2ccccc2)cc1

bond: length (Å)
C1-C2: 1.502
C2:C3: 1.393
C3:C4: 1.391
C4:C5: 1.393
C5-C6: 1.510
C6-C7: 1.525
C7-O8: 1.414
C6-C9: 1.538
C9-C10: 1.503
C10:C11: 1.395
C11:C12: 1.390
C12:C13: 1.391
C13:C14: 1.390
C14:C15: 1.391
C5:C16: 1.397
C16:C17: 1.390
C17:C2: 1.395
C15:C10: 1.395

angle: value (degrees)
C1-C2-C3: 121.1
C1-C2-C17: 121.0
C3-C2-C17: 117.9
C2-C3-C4: 121.0
C3-C4-C5: 121.1
C4-C5-C6: 120.9
C4-C5-C16: 117.9
C6-C5-C16: 121.2
C5-C6-C7: 111.2
C5-C6-C9: 111.9
C7-C6-C9: 110.0
C6-C7-O8: 112.7
C6-C9-C10: 112.3
C9-C10-C11: 120.1